Bond lengths and angles, calculated (isolated molecules, atoms numbered as in the SMILES, hydrogens last):

[SiH3][C@H]1C[C@H]1c1ccc(Cl)cc1

| bond | length (Å) |
| --- | --- |
| Si1-C2 | 1.854 |
| C2-C3 | 1.518 |
| C3-C4 | 1.493 |
| C4-C5 | 1.491 |
| C5:C6 | 1.393 |
| C6:C7 | 1.391 |
| C7:C8 | 1.387 |
| C8-Cl9 | 1.732 |
| C8:C10 | 1.389 |
| C10:C11 | 1.388 |
| C4-C2 | 1.519 |
| C11:C5 | 1.396 |

| angle | value (degrees) |
| --- | --- |
| Si1-C2-C3 | 119.6 |
| Si1-C2-C4 | 121.7 |
| C3-C2-C4 | 58.9 |
| C2-C3-C4 | 60.6 |
| C3-C4-C5 | 121.2 |
| C3-C4-C2 | 60.5 |
| C5-C4-C2 | 120.5 |
| C4-C5-C6 | 121.6 |
| C4-C5-C11 | 119.9 |
| C6-C5-C11 | 118.5 |
| C5-C6-C7 | 121.1 |
| C6-C7-C8 | 119.1 |
| C7-C8-Cl9 | 119.5 |
| C7-C8-C10 | 121.0 |

[SiH3][C@H]1C[C@@H]1c1ccc(Cl)cc1

| bond | length (Å) |
| --- | --- |
| Si1-C2 | 1.849 |
| C2-C3 | 1.510 |
| C3-C4 | 1.500 |
| C4-C5 | 1.483 |
| C5:C6 | 1.394 |
| C6:C7 | 1.390 |
| C7:C8 | 1.386 |
| C8-Cl9 | 1.732 |
| C8:C10 | 1.389 |
| C10:C11 | 1.388 |
| C4-C2 | 1.522 |
| C11:C5 | 1.397 |

| angle | value (degrees) |
| --- | --- |
| Si1-C2-C3 | 119.7 |
| Si1-C2-C4 | 119.0 |
| C3-C2-C4 | 59.3 |
| C2-C3-C4 | 60.8 |
| C3-C4-C5 | 121.2 |
| C3-C4-C2 | 59.9 |
| C5-C4-C2 | 120.1 |
| C4-C5-C6 | 119.6 |
| C4-C5-C11 | 122.3 |
| C6-C5-C11 | 118.2 |
| C5-C6-C7 | 121.4 |
| C6-C7-C8 | 119.1 |
| C7-C8-Cl9 | 119.7 |
| C7-C8-C10 | 120.8 |

c1ccc([C@H]2C[C@@H]2C2CC2)cc1

| bond | length (Å) |
| --- | --- |
| C1:C2 | 1.391 |
| C2:C3 | 1.390 |
| C3:C4 | 1.396 |
| C4-C5 | 1.491 |
| C5-C6 | 1.505 |
| C6-C7 | 1.506 |
| C7-C8 | 1.492 |
| C8-C9 | 1.501 |
| C9-C10 | 1.505 |
| C4:C11 | 1.394 |
| C11:C12 | 1.391 |
| C12:C1 | 1.390 |
| C7-C5 | 1.502 |
| C10-C8 | 1.503 |

| angle | value (degrees) |
| --- | --- |
| C2-C1-C12 | 119.6 |
| C1-C2-C3 | 120.1 |
| C2-C3-C4 | 120.8 |
| C3-C4-C5 | 120.5 |
| C3-C4-C11 | 118.7 |
| C5-C4-C11 | 120.9 |
| C4-C5-C6 | 120.4 |
| C4-C5-C7 | 119.7 |
| C6-C5-C7 | 60.1 |
| C5-C6-C7 | 59.8 |
| C6-C7-C8 | 121.0 |
| C6-C7-C5 | 60.1 |
| C8-C7-C5 | 122.1 |
| C7-C8-C9 | 121.8 |

c1ccc([C@H]2C[C@H]2[C@H]2CO2)cc1

| bond | length (Å) |
| --- | --- |
| C1:C2 | 1.392 |
| C2:C3 | 1.389 |
| C3:C4 | 1.397 |
| C4-C5 | 1.492 |
| C5-C6 | 1.500 |
| C6-C7 | 1.504 |
| C7-C8 | 1.482 |
| C8-C9 | 1.461 |
| C9-O10 | 1.432 |
| C4:C11 | 1.393 |
| C11:C12 | 1.392 |
| C12:C1 | 1.389 |
| C7-C5 | 1.514 |
| O10-C8 | 1.432 |

| angle | value (degrees) |
| --- | --- |
| C2-C1-C12 | 119.6 |
| C1-C2-C3 | 120.1 |
| C2-C3-C4 | 120.8 |
| C3-C4-C5 | 119.5 |
| C3-C4-C11 | 118.6 |
| C5-C4-C11 | 121.9 |
| C4-C5-C6 | 121.6 |
| C4-C5-C7 | 120.4 |
| C6-C5-C7 | 59.9 |
| C5-C6-C7 | 60.5 |
| C6-C7-C8 | 118.7 |
| C6-C7-C5 | 59.6 |
| C8-C7-C5 | 119.1 |
| C7-C8-C9 | 121.6 |

c1ccc([C@H]2C[C@@H]2[C@H]2CO2)cc1

| bond | length (Å) |
| --- | --- |
| C1:C2 | 1.391 |
| C2:C3 | 1.390 |
| C3:C4 | 1.396 |
| C4-C5 | 1.490 |
| C5-C6 | 1.503 |
| C6-C7 | 1.505 |
| C7-C8 | 1.489 |
| C8-C9 | 1.462 |
| C9-O10 | 1.432 |
| C4:C11 | 1.394 |
| C11:C12 | 1.391 |
| C12:C1 | 1.390 |
| C7-C5 | 1.500 |
| O10-C8 | 1.428 |

| angle | value (degrees) |
| --- | --- |
| C2-C1-C12 | 119.6 |
| C1-C2-C3 | 120.0 |
| C2-C3-C4 | 120.8 |
| C3-C4-C5 | 120.3 |
| C3-C4-C11 | 118.6 |
| C5-C4-C11 | 121.1 |
| C4-C5-C6 | 120.8 |
| C4-C5-C7 | 119.8 |
| C6-C5-C7 | 60.2 |
| C5-C6-C7 | 59.8 |
| C6-C7-C8 | 119.2 |
| C6-C7-C5 | 60.0 |
| C8-C7-C5 | 119.9 |
| C7-C8-C9 | 121.9 |

c1ccc([C@H]2C[C@@H]2c2ccccc2)cc1

| bond | length (Å) |
| --- | --- |
| C1:C2 | 1.391 |
| C2:C3 | 1.391 |
| C3:C4 | 1.395 |
| C4-C5 | 1.491 |
| C5-C6 | 1.506 |
| C6-C7 | 1.506 |
| C7-C8 | 1.491 |
| C8:C9 | 1.395 |
| C9:C10 | 1.391 |
| C10:C11 | 1.391 |
| C11:C12 | 1.391 |
| C12:C13 | 1.390 |
| C4:C14 | 1.395 |
| C14:C15 | 1.390 |
| C15:C1 | 1.391 |
| C7-C5 | 1.502 |
| C13:C8 | 1.395 |

| angle | value (degrees) |
| --- | --- |
| C2-C1-C15 | 119.6 |
| C1-C2-C3 | 120.1 |
| C2-C3-C4 | 120.8 |
| C3-C4-C5 | 120.7 |
| C3-C4-C14 | 118.7 |
| C5-C4-C14 | 120.6 |
| C4-C5-C6 | 120.1 |
| C4-C5-C7 | 120.4 |
| C6-C5-C7 | 60.1 |
| C5-C6-C7 | 59.9 |
| C6-C7-C8 | 120.2 |
| C6-C7-C5 | 60.1 |
| C8-C7-C5 | 120.5 |
| C7-C8-C9 | 120.8 |